Effects of one substituent (calculated, gas phase, 298.15 K, machine-learned potential, ±0.5 kcal/mol)

**Bond dissociation enthalpy**

substituent: molecule; product; bond dissociation enthalpy (kcal/mol)
methylthio: CSc1ccccc1C(C)(C)C; CSc1[c]cccc1C(C)(C)C + [H]; 110.1
isopropyl: CC(C)c1ccccc1C(C)(C)C; CC(C)c1[c]cccc1C(C)(C)C + [H]; 110.7
acetyl: CC(=O)c1ccccc1C(C)(C)C; CC(=O)c1[c]cccc1C(C)(C)C + [H]; 111.5
methoxy: COc1ccccc1C(C)(C)C; COc1[c]cccc1C(C)(C)C + [H]; 111.6
ethyl: CCc1ccccc1C(C)(C)C; CCc1[c]cccc1C(C)(C)C + [H]; 111.6
dimethylamino: CN(C)c1ccccc1C(C)(C)C; CN(C)c1[c]cccc1C(C)(C)C + [H]; 111.7
benzyl: CC(C)(C)c1ccccc1Cc1ccccc1; CC(C)(C)c1ccc[c]c1Cc1ccccc1 + [H]; 112.0
acetamido: CC(=O)Nc1ccccc1C(C)(C)C; CC(=O)Nc1[c]cccc1C(C)(C)C + [H]; 112.1
amino: CC(C)(C)c1ccccc1N; CC(C)(C)c1ccc[c]c1N + [H]; 112.5
carboxy: CC(C)(C)c1ccccc1C(=O)O; CC(C)(C)c1ccc[c]c1C(=O)O + [H]; 112.9
bromo: CC(C)(C)c1ccccc1Br; CC(C)(C)c1ccc[c]c1Br + [H]; 113.0
nitro: CC(C)(C)c1ccccc1[N+](=O)[O-]; CC(C)(C)c1ccc[c]c1[N+](=O)[O-] + [H]; 114.6

**Deprotonation enthalpy**

substituent: molecule; product; deprotonation enthalpy (kcal/mol)
methylsulfonyl: CS(=O)(=O)C1CCC(=O)N1; CS(=O)(=O)C1C[CH-]C(=O)N1; 358.9
cyano: N#CC1CCC(=O)N1; N#CC1C[CH-]C(=O)N1; 362.4
formyl: O=CC1CCC(=O)N1; O=CC1C[CH-]C(=O)N1; 366.5
trifluoromethyl: O=C1CCC(C(F)(F)F)N1; O=C1[CH-]CC(C(F)(F)F)N1; 366.9
acetamido: CC(=O)NC1CCC(=O)N1; CC(=O)NC1C[CH-]C(=O)N1; 368.0
dihydroxyboryl: O=C1CCC(B(O)O)N1; O=C1[CH-]CC(B(O)O)N1; 369.8
chloromethyl: O=C1CCC(CCl)N1; O=C1[CH-]CC(CCl)N1; 370.7
4-methoxyphenyl: COc1ccc(C2CCC(=O)N2)cc1; COc1ccc(C2C[CH-]C(=O)N2)cc1; 373.2
propargyl: C#CCC1CCC(=O)N1; C#CCC1C[CH-]C(=O)N1; 373.4
isopropenyl: C=C(C)C1CCC(=O)N1; C=C(C)C1C[CH-]C(=O)N1; 374.1
aminomethyl: NCC1CCC(=O)N1; NCC1C[CH-]C(=O)N1; 375.1
methyl: CC1CCC(=O)N1; CC1C[CH-]C(=O)N1; 376.6